## Computed proton affinities (gas phase, 298.15 K, ±0.5 kcal/mol)

### CSc1ccncc1C(C)(C)C

ion formed: atom | proton affinity (kcal/mol)
CSc1cc[nH+]cc1C(C)(C)C: N | 235.4
C[SH+]c1ccncc1C(C)(C)C: S | 198.6

### CSc1ccncc1C(C)=O

CSc1cc[nH+]cc1C(C)=O: N | 225.3
CSc1ccncc1C(C)=[OH+]: O | 211.0

### CSc1ccncc1C(C)C

CSc1cc[nH+]cc1C(C)C: N | 232.6
C[SH+]c1ccncc1C(C)C: S | 196.8

### CSc1ccncc1C(N)=O

CSc1cc[nH+]cc1C(N)=O: N | 227.7
CSc1ccncc1C(N)=[OH+]: O | 215.3

### CSc1ccncc1C1CC1

CSc1cc[nH+]cc1C1CC1: N | 236.9
C[SH+]c1ccncc1C1CC1: S | 200.4

### CSc1ccncc1Cl

CSc1cc[nH+]cc1Cl: N | 221.6
C[SH+]c1ccncc1Cl: S | 193.4